Geometry and vibrations, computed (isolated molecules, Å, at the energy minimum)

COC(=O)[C@H]1CCC[C@H](F)C1, C8H13FO2:

Vibrational wavenumbers, cm⁻¹: 25, 80, 116, 148, 152, 186, 253, 288, 296, 348, 385, 428, 486, 500, 663, 720, 770, 808, 835, 874, 908, 914, 935, 996, 1019, 1057, 1063, 1080, 1116, 1152, 1172, 1186, 1209, 1224, 1234, 1272, 1300, 1338, 1346, 1363, 1382, 1391, 1396, 1409, 1423, 1476, 1480, 1483, 1496, 1497, 1506, 1509, 1789, 3022, 3036, 3047, 3055, 3067, 3069, 3076, 3091, 3095, 3100, 3109, 3149, 3180
Zero-point energy: 5.615 eV
Entropy at 298.15 K (vibrations below 60 cm^-1 counted as 60): 428.8 J/(mol K)
Rotational constants (GHz): 2.299, 0.614, 0.568

24
C8H13FO2
H -1.772 -0.026 -1.518
H 0.200 0.649 1.626
F -1.512 -2.450 -0.660
H 1.917 2.782 -2.676
H 0.415 -1.608 2.641
H -1.857 0.754 0.051
C 0.580 -0.186 1.028
C 0.583 1.296 -0.965
C 0.091 -0.018 -0.418
H 2.354 3.229 -1.020
H -3.035 -1.400 0.104
H 0.517 -2.332 1.045
H -1.885 -0.829 2.180
H -1.788 -2.563 1.898
C -1.429 -0.095 -0.486
H 1.668 -0.140 1.054
C -1.946 -1.376 0.132
O -0.071 2.303 -1.067
O 1.882 1.226 -1.302
C 2.438 2.456 -1.780
H 3.477 2.242 -1.997
H 0.530 -0.815 -1.019
C -1.438 -1.595 1.541
C 0.082 -1.504 1.608

COC(=O)[C@H]1CCC[C@@H](F)C1, C8H13FO2:

Vibrational wavenumbers, cm⁻¹: 60, 84, 118, 151, 168, 201, 254, 294, 341, 378, 397, 428, 505, 550, 620, 684, 773, 808, 839, 861, 889, 920, 941, 977, 1027, 1042, 1066, 1099, 1112, 1136, 1145, 1186, 1212, 1218, 1248, 1261, 1291, 1324, 1364, 1373, 1380, 1391, 1403, 1403, 1417, 1473, 1480, 1480, 1493, 1496, 1507, 1508, 1793, 3028, 3031, 3041, 3051, 3059, 3064, 3072, 3092, 3104, 3113, 3119, 3147, 3177
Zero-point energy: 5.621 eV
Entropy at 298.15 K (vibrations below 60 cm^-1 counted as 60): 422.8 J/(mol K)
Rotational constants (GHz): 1.814, 0.897, 0.782

24
C8H13FO2
C 3.444 0.325 0.219
H -1.139 -2.037 0.676
O 1.254 1.721 0.473
H 3.339 0.785 -0.760
H 4.179 -0.470 0.193
C -0.343 -1.451 0.211
C -0.099 -0.199 1.062
H -1.091 1.637 1.592
H -2.836 -0.733 -0.810
H -0.944 1.668 -0.862
C -1.730 1.077 -0.392
H 0.083 -0.530 2.088
F 0.279 -0.459 -1.840
C -1.985 -0.180 -1.216
H -2.221 0.070 -2.250
O 2.215 -0.299 0.601
C 1.166 0.536 0.663
C -1.311 0.729 1.033
H 3.724 1.085 0.943
H -0.982 -2.012 -1.768
C -0.787 -1.105 -1.195
H -2.136 0.221 1.540
H 0.550 -2.072 0.173
H -2.629 1.694 -0.373

COC(=O)[C@H]1CCC[C@@H](OC)C1, C9H16O3:

Vibrational wavenumbers, cm⁻¹: 28, 60, 88, 110, 127, 153, 181, 207, 252, 261, 300, 329, 375, 394, 460, 475, 494, 518, 717, 770, 811, 858, 885, 913, 930, 956, 965, 1032, 1057, 1068, 1086, 1124, 1147, 1153, 1182, 1186, 1188, 1206, 1219, 1236, 1250, 1282, 1291, 1310, 1346, 1350, 1358, 1382, 1392, 1412, 1418, 1479, 1481, 1490, 1494, 1496, 1499, 1503, 1509, 1512, 1519, 1792, 2952, 3000, 3021, 3030, 3038, 3040, 3049, 3060, 3065, 3085, 3095, 3098, 3104, 3139, 3146, 3179
Zero-point energy: 6.705 eV
Entropy at 298.15 K (vibrations below 60 cm^-1 counted as 60): 468.4 J/(mol K)
Rotational constants (GHz): 1.393, 0.563, 0.428

28
C9H16O3
H -0.255 -0.557 3.335
O -0.340 0.200 -2.765
C 0.152 -0.799 -2.008
H 1.446 0.296 0.125
H -1.408 -0.469 -0.630
H 0.947 -2.239 0.150
H -0.174 -0.717 -4.621
O 0.580 1.635 2.242
C -0.111 0.610 1.552
H -0.912 3.059 2.060
C -0.582 -1.851 1.623
C 0.125 0.200 -4.119
H 0.186 1.394 -0.446
H -0.390 -2.773 2.170
H 0.709 3.628 2.515
H -1.186 0.845 1.547
O 0.905 -1.638 -2.434
H -0.639 -2.813 -0.317
H -1.665 -1.694 1.641
H 1.185 -0.861 2.373
C 0.161 2.933 1.885
C 0.367 0.475 0.110
H -0.337 1.061 -4.586
C -0.117 -1.994 0.178
H 1.208 0.281 -4.146
C 0.109 -0.681 2.315
H 0.376 3.164 0.839
C -0.339 -0.696 -0.586

COC(=O)[C@H]1CCC[C@@H](ON=O)C1, C8H13NO4:

Vibrational wavenumbers, cm⁻¹: 22, 38, 89, 104, 116, 153, 160, 201, 240, 250, 301, 322, 331, 382, 421, 469, 487, 503, 678, 726, 770, 802, 834, 865, 889, 920, 940, 962, 989, 1049, 1060, 1088, 1102, 1126, 1159, 1183, 1186, 1213, 1226, 1249, 1285, 1292, 1309, 1342, 1352, 1362, 1383, 1399, 1403, 1418, 1480, 1491, 1495, 1497, 1500, 1509, 1514, 1695, 1794, 3026, 3034, 3038, 3042, 3048, 3052, 3066, 3090, 3099, 3100, 3104, 3148, 3180
Zero-point energy: 5.837 eV
Entropy at 298.15 K (vibrations below 60 cm^-1 counted as 60): 478.4 J/(mol K)
Rotational constants (GHz): 1.147, 0.445, 0.339

26
C8H13NO4
C -1.856 -0.644 -0.282
H 2.272 -2.361 1.014
H -0.329 1.599 -0.433
H 2.620 -0.697 -0.793
O 2.339 1.860 -0.621
H 3.402 -0.149 0.686
C 0.241 0.670 -0.430
C 1.611 0.908 0.177
H -3.904 0.226 -1.671
O -2.708 0.349 0.023
H -4.484 -0.686 -0.269
H -4.558 1.099 -0.256
N 2.036 3.170 -0.188
C 2.435 -0.361 0.230
H 1.503 1.328 1.181
H 1.575 -1.129 2.047
H -0.682 -0.049 1.368
O 2.580 3.970 -0.851
O -2.147 -1.571 -0.995
C -0.507 -0.418 0.353
C 1.686 -1.442 1.005
C 0.311 -1.703 0.402
C -3.998 0.232 -0.588
H -0.223 -2.462 0.973
H 0.370 0.348 -1.467
H 0.413 -2.089 -0.614

COC(=O)[C@H]1CCC[C@H](OS(C)(=O)=O)C1, C9H16O5S:

Vibrational wavenumbers, cm⁻¹: 26, 40, 48, 80, 102, 147, 158, 175, 222, 228, 243, 271, 280, 322, 356, 361, 371, 426, 457, 506, 512, 535, 555, 588, 630, 768, 784, 820, 837, 866, 890, 904, 927, 958, 987, 992, 1001, 1030, 1045, 1066, 1080, 1122, 1148, 1174, 1185, 1213, 1217, 1225, 1251, 1266, 1296, 1319, 1340, 1366, 1370, 1376, 1380, 1390, 1409, 1420, 1442, 1468, 1474, 1479, 1485, 1494, 1497, 1499, 1508, 1512, 1776, 3022, 3039, 3041, 3047, 3057, 3063, 3067, 3088, 3092, 3110, 3113, 3116, 3150, 3165, 3180, 3183
Zero-point energy: 7.019 eV
Entropy at 298.15 K (vibrations below 60 cm^-1 counted as 60): 520.0 J/(mol K)
Rotational constants (GHz): 1.024, 0.311, 0.275

31
C9H16O5S
H 0.541 -1.525 -3.540
H -1.291 2.441 -0.952
C 1.396 0.266 1.507
O -0.513 4.280 1.923
C 0.084 0.740 0.921
H 0.419 -3.308 -3.573
C 0.765 -2.093 0.887
O 1.082 3.332 0.284
H 0.616 -2.362 1.936
H 2.041 -0.788 -0.257
H -1.333 -2.370 0.512
O -0.946 -0.432 -1.757
H -2.407 3.235 0.207
H 1.255 0.073 2.573
H -1.052 -2.295 -3.603
H 2.141 1.053 1.403
H -1.926 0.077 0.583
O -0.051 -2.484 -1.795
C -1.444 3.292 -0.292
C -0.549 -1.410 -1.169
H -1.354 4.220 -0.848
H 0.235 1.012 -0.124
H -1.197 -0.509 2.081
C -0.038 -2.389 -3.225
H 1.075 -2.993 0.360
C 1.836 -1.011 0.794
S -0.185 3.312 0.939
C -1.007 -0.306 1.026
H 2.770 -1.373 1.223
C -0.578 -1.599 0.335
O -0.386 1.914 1.641

COC(=O)[C@H]1CCC[C@H](O[N+](=O)[O-])C1, C8H13NO5:

Vibrational wavenumbers, cm⁻¹: 27, 54, 65, 78, 122, 134, 154, 187, 234, 258, 273, 301, 333, 377, 432, 486, 492, 556, 655, 700, 742, 771, 776, 815, 850, 871, 896, 915, 926, 935, 985, 1018, 1062, 1066, 1079, 1119, 1146, 1175, 1186, 1212, 1226, 1233, 1274, 1300, 1314, 1338, 1343, 1368, 1378, 1386, 1392, 1410, 1424, 1478, 1481, 1490, 1497, 1497, 1508, 1509, 1694, 1790, 3021, 3038, 3044, 3060, 3066, 3068, 3093, 3099, 3107, 3112, 3114, 3148, 3181
Zero-point energy: 6.010 eV
Entropy at 298.15 K (vibrations below 60 cm^-1 counted as 60): 489.0 J/(mol K)
Rotational constants (GHz): 1.506, 0.329, 0.314

27
C8H13NO5
H 1.431 -1.200 0.661
H -0.032 1.128 -0.663
C 0.250 0.076 -0.595
O 0.047 1.514 1.919
H -1.629 -0.567 -1.445
H -0.761 -1.824 -0.568
H -2.157 0.587 0.681
C -0.999 -0.698 1.961
H -2.732 -1.069 0.740
H 0.583 0.446 -4.933
O -0.279 1.324 4.123
H -1.558 -0.446 2.861
H -0.739 -1.757 2.033
H 1.982 0.464 0.645
C 1.041 -0.266 -1.832
H 2.174 0.322 -4.132
O -0.596 3.213 3.097
C 1.092 -0.163 0.654
C 1.153 -0.047 -4.154
O 0.484 0.273 -2.928
H 0.917 -0.141 2.801
C -1.831 -0.456 0.707
O 2.028 -0.957 -1.862
C -1.033 -0.764 -0.554
N -0.309 2.051 3.161
H 1.166 -1.122 -4.308
C 0.306 0.080 1.929